Bond dissociation enthalpies, computed (isolated molecules, 298.15 K, some bonds left out, from a machine-learned potential, ±1.8 kJ/mol):

**CCNC(=S)NBr**

| bond | radicals formed | bond dissociation enthalpy (kJ/mol) |
| --- | --- | --- |
| C-C | [CH3] + [CH2]NC(=S)NBr | 352 |
| C-N | [CH2]C + [NH]C(=S)NBr | 354 |
| C-N | CCN[C]=S + [NH]Br | 336 |
| Br-N | CCNC([NH])=S + [Br] | 182 |
| C-H | [CH2]CNC(=S)NBr + [H] | 428 |
| C-H | C[CH]NC(=S)NBr + [H] | 388 |
| N-H | CC[N]C(=S)NBr + [H] | 419 |
| N-H | CCNC(=S)[N]Br + [H] | 378 |

**NC1CCC(F)C1**

| bond | radicals formed | bond dissociation enthalpy (kJ/mol) |
| --- | --- | --- |
| C-N | [NH2] + FC1C[CH]CC1 | 350 |
| C-F | NC1C[CH]CC1 + [F] | 471 |
| N-H | [NH]C1CCC(F)C1 + [H] | 419 |
| C-H | N[C]1CCC(F)C1 + [H] | 378 |
| C-H | NC1[CH]CC(F)C1 + [H] | 405 |
| C-H | NC1C[CH]C(F)C1 + [H] | 408 |
| C-H | NC1CC[C](F)C1 + [H] | 413 |
| C-H | NC1[CH]C(F)CC1 + [H] | 411 |

**Clc1cscc1Cl**

| bond | radicals formed | bond dissociation enthalpy (kJ/mol) |
| --- | --- | --- |
| C-Cl | [Cl] + Clc1[c]csc1 | 411 |
| C-H | Clc1[c]scc1Cl + [H] | 500 |

**C#CN1CCC(F)C1**

| bond | radicals formed | bond dissociation enthalpy (kJ/mol) |
| --- | --- | --- |
| C-N | [C]#C + FC1CC[N]C1 | 468 |
| C-F | C#CN1C[CH]CC1 + [F] | 472 |
| C-H | [C]#CN1CCC(F)C1 + [H] | 472 |
| C-H | C#CN1[CH]CC(F)C1 + [H] | 387 |
| C-H | C#CN1C[CH]C(F)C1 + [H] | 417 |
| C-H | C#CN1CC[C](F)C1 + [H] | 419 |
| C-H | C#CN1[CH]C(F)CC1 + [H] | 375 |

**CC1CCC(S)CC1**

| bond | radicals formed | bond dissociation enthalpy (kJ/mol) |
| --- | --- | --- |
| C-C | [CH3] + SC1CC[CH]CC1 | 374 |
| C-S | CC1CC[CH]CC1 + [SH] | 314 |
| C-H | [CH2]C1CCC(S)CC1 + [H] | 427 |
| C-H | C[C]1CCC(S)CC1 + [H] | 407 |
| C-H | CC1[CH]CC(S)CC1 + [H] | 415 |
| C-H | CC1C[CH]C(S)CC1 + [H] | 417 |
| C-H | CC1CC[C](S)CC1 + [H] | 390 |
| S-H | CC1CCC([S])CC1 + [H] | 367 |

**CC(=O)NC(C)Br**

| bond | radicals formed | bond dissociation enthalpy (kJ/mol) |
| --- | --- | --- |
| C-C | [CH3] + CC(Br)N[C]=O | 375 |
| C-N | C[C]=O + CC([NH])Br | 400 |
| C-N | CC([NH])=O + C[CH]Br | 401 |
| C-C | CC(=O)N[CH]Br + [CH3] | 367 |
| C-Br | C[CH]NC(C)=O + [Br] | 275 |
| C-H | [CH2]C(=O)NC(C)Br + [H] | 411 |
| N-H | CC(=O)[N]C(C)Br + [H] | 448 |
| C-H | C[C](Br)NC(C)=O + [H] | 405 |

**CCC(N)=O**

| bond | radicals formed | bond dissociation enthalpy (kJ/mol) |
| --- | --- | --- |
| C-C | [CH3] + [CH2]C(N)=O | 362 |
| C-C | [CH2]C + N[C]=O | 363 |
| C-N | CC[C]=O + [NH2] | 410 |
| C-H | [CH2]CC(N)=O + [H] | 425 |
| C-H | C[CH]C(N)=O + [H] | 392 |
| N-H | CCC([NH])=O + [H] | 467 |

**CC(CN)CCC(=O)O**

| bond | radicals formed | bond dissociation enthalpy (kJ/mol) |
| --- | --- | --- |
| C-C | [CH3] + NC[CH]CCC(=O)O | 373 |
| C-C | C[CH]CCC(=O)O + [CH2]N | 339 |
| C-N | [CH2]C(C)CCC(=O)O + [NH2] | 361 |
| C-C | C[CH]CN + [CH2]CC(=O)O | 371 |
| C-C | [CH2]C(C)CN + [CH2]C(=O)O | 362 |
| C-C | [CH2]CC(C)CN + O=[C]O | 392 |
| C-O | CC(CN)CC[C]=O + [OH] | 460 |
| C-H | [CH2]C(CN)CCC(=O)O + [H] | 426 |
| C-H | C[C](CN)CCC(=O)O + [H] | 401 |
| C-H | CC([CH]N)CCC(=O)O + [H] | 385 |
| N-H | CC(C[NH])CCC(=O)O + [H] | 415 |
| C-H | CC([CH]CC(=O)O)CN + [H] | 404 |
| C-H | CC(CN)C[CH]C(=O)O + [H] | 391 |
| O-H | CC(CN)CCC([O])=O + [H] | 459 |